Calculated positions (Å) and forces (eV/Å, ±0.009), a distorted molecule. Atoms in the order of the SMILES, hydrogens last

CN(C)[C@@H]1C=C1O

Energy above the relaxed shape: 1.151 eV

atom,x (Å),y (Å),z (Å),Fx (eV/Å),Fy (eV/Å),Fz (eV/Å)
C1,0.786,1.246,0.066,0.222,1.141,0.166
N2,-0.513,0.633,-0.117,1.707,1.707,0.197
C3,-1.389,0.949,0.997,-0.066,-0.304,0.056
C4,-0.252,-0.717,-0.288,-9.412,-1.725,-0.132
C5,0.612,-1.714,0.315,1.900,-0.770,0.909
C6,0.690,-1.455,-0.953,3.244,-0.990,-1.395
O7,1.353,-1.647,-2.102,-0.228,-0.141,0.053
H8,0.659,2.325,0.141,0.141,0.041,0.018
H9,1.428,1.033,-0.789,-0.024,0.008,0.003
H10,1.301,0.892,0.971,-0.025,0.022,-0.009
H11,-0.991,0.585,1.956,-0.010,0.021,-0.028
H12,-1.518,2.028,1.066,0.073,-0.039,-0.086
H13,-2.366,0.497,0.836,0.049,-0.056,-0.040
H14,-1.458,-1.188,-0.466,2.542,1.124,0.349
H15,0.973,-2.212,1.193,-0.089,-0.063,-0.019
H16,0.885,-1.177,-2.796,-0.026,0.025,-0.043

Bond to hydrogen, length, relaxed length, force on H away from its neighbour:
C1–H8 1.089 1.089 0.025
C1–H9 1.090 1.090 -0.018
C1–H10 1.100 1.100 -0.026
C3–H11 1.100 1.100 -0.035
C3–H12 1.089 1.089 -0.053
C3–H13 1.088 1.088 -0.015
C4–H14 1.307 1.090 -2.798
C5–H15 1.072 1.072 -0.016
O7–H16 0.960 0.960 0.056